## Heats of reaction (calculated, isolated molecules, 298.15 K, ±0.8 kcal/mol)

reaction	type	ΔH (kcal/mol)
CCc1cccc(CCC(=O)CCl)c1 + Cl = CCc1cccc(CCC(C)=O)c1 + ClCl	reverse of the chlorination of a saturated carbon	25.2
CCc1cc(CCC(C)C)ccc1[N+](=O)[O-] + O = CCc1cccc(CCC(C)C)c1 + O[N+](=O)[O-]	reverse of the nitration of the aromatic ring with nitric acid	29.2
CCc1cccc(CCC(F)(F)F)c1Cl + Cl = CCc1cccc(CCC(F)(F)F)c1 + ClCl	reverse of the chlorination of the aromatic ring	30.2